Binding of pairs of molecules, computed (gas phase, best geometry found, against the relaxed molecules far apart, ±0.4 kJ/mol)

pair,interaction energy (kJ/mol),closest contact
CNC with C=C,-9.8,N···H 2.46 Å
CP(C)CC=O with O,-19.2,O···H 1.95 Å